## Conformers, computed (isolated molecules, atoms numbered as in the SMILES, hydrogens last, ±0.4 kJ/mol)

### O=C(Cn1cnnn1)c1ccccn1

conformer: shape | relative energy (kJ/mol)
1: O1-C2-C3-N4 9°; C2-C3-N4-C5 -59°; O1-C2-C9-C10 -4° | 0.0
2: O1-C2-C3-N4 -125°; C2-C3-N4-C5 -111°; O1-C2-C9-C10 17° | 4.8
3: O1-C2-C3-N4 112°; C2-C3-N4-C5 -47°; O1-C2-C9-C10 -8° | 9.9

### CO[C@@]1(C)CN[C@@H]2[C@@H]1[C@H](O)C[C@H]2NC[C@@H]1O[C@@H](C)CCS1

1: C1-O2-C3-C4 62°; C8-C9-O10-H34 -177°; C11-C12-N13-C14 -178°; C12-N13-C14-C15 174°; N13-C14-C15-O16 -165°; C14 on C15 axial; C18 on C17 equatorial | 0.0
2: C1-O2-C3-C4 59°; C8-C9-O10-H34 -64°; C11-C12-N13-C14 -158°; C12-N13-C14-C15 -86°; N13-C14-C15-O16 -72° | 8.1
3: C1-O2-C3-C4 174°; C8-C9-O10-H34 -58°; C11-C12-N13-C14 179°; C12-N13-C14-C15 -173°; N13-C14-C15-O16 -169°; C14 on C15 axial; C18 on C17 equatorial | 8.3
4: C1-O2-C3-C4 -58°; C8-C9-O10-H34 46°; C11-C12-N13-C14 -66°; C12-N13-C14-C15 180°; N13-C14-C15-O16 -67° | 8.4
5: C1-O2-C3-C4 58°; C8-C9-O10-H34 -62°; C11-C12-N13-C14 -172°; C12-N13-C14-C15 169°; N13-C14-C15-O16 -61° | 8.6